Bonds broken and formed (computed, gas phase, 298.15 K, bond dissociation enthalpies in kJ/mol, ±2 kJ/mol)

CN(C)c1cocc1Br + CCl (chloromethane) → CN(C)C (trimethylamine) + Clc1cocc1Br
Broken: N-C in CN(C)c1cocc1Br 424, C-Cl in CCl (chloromethane) 350
Formed: N-C in CN(C)C (trimethylamine) 330, C-Cl in Clc1cocc1Br 424
ΔH = 774 - 754 = 20 kJ/mol